Calculated positions (Å), relaxed positions (Å), forces (eV/Å, ±0.009) and work on the way back, half of force times distance (eV), a distorted molecule. Atoms in the order of the SMILES, hydrogens last

C#C[C@](N)(O)CCC(=O)O

atom,x (Å),y (Å),z (Å),x0 (Å),y0 (Å),z0 (Å),Fx (eV/Å),Fy (eV/Å),Fz (eV/Å),work (eV)
C1,2.794,0.044,1.178,2.801,0.057,1.158,1.491,0.626,0.667,0.003
C2,1.816,-0.380,0.648,1.810,-0.379,0.628,-1.236,-0.746,-0.556,0.009
C3,0.588,-0.975,0.065,0.572,-0.945,0.048,-0.062,1.453,0.018,0.022
N4,0.490,-2.388,0.232,0.469,-2.385,0.226,-0.268,-0.621,0.618,0.000
O5,0.661,-0.650,-1.297,0.636,-0.667,-1.331,-0.500,-0.293,-0.683,0.020
C6,-0.644,-0.281,0.698,-0.654,-0.297,0.701,0.075,-1.302,1.140,0.012
C7,-0.787,1.176,0.340,-0.806,1.169,0.339,-1.168,-0.186,0.126,0.012
C8,-1.472,1.359,-1.010,-1.442,1.374,-1.008,2.479,2.709,2.046,0.060
O9,-1.994,0.560,-1.675,-1.995,0.530,-1.669,-1.714,-2.584,-1.741,0.034
O10,-1.347,2.652,-1.387,-1.366,2.659,-1.400,-0.582,0.163,-0.755,0.011
H11,3.703,0.418,1.592,3.685,0.436,1.607,-0.199,-0.041,-0.018,0.001
H12,1.337,-2.845,-0.091,1.318,-2.821,-0.111,-0.137,0.106,0.183,0.001
H13,0.340,-2.600,1.225,0.379,-2.614,1.207,0.202,-0.071,-0.619,0.010
H14,-0.204,-0.886,-1.683,-0.211,-0.933,-1.705,0.512,0.087,0.156,-0.006
H15,-0.536,-0.429,1.814,-0.566,-0.406,1.782,-0.293,0.299,-1.082,0.025
H16,-1.536,-0.848,0.363,-1.531,-0.856,0.374,0.427,0.293,0.220,0.001
H17,-1.457,1.664,1.070,-1.446,1.680,1.060,0.273,-0.111,-0.227,0.002
H18,0.146,1.712,0.371,0.151,1.691,0.352,0.329,0.190,-0.161,0.000
H19,-1.798,2.717,-2.257,-1.808,2.708,-2.257,0.371,0.031,0.668,-0.002

Sum of the work: 0.215 eV. Energy above the relaxed shape: 0.207 eV